Isomers (computed, gas phase, 298.15 K, from a machine-learned potential, ±0.015 eV)

C12H21BN2O5:

isomer	relative enthalpy (eV)
CC(=O)OB(O)[C@@H]1CCC[C@H]2CCN(C(N)=O)CO[C@@H]21	0.045
CC(=O)OB(O)[C@@H]1CCC[C@@H]2CCN(C(N)=O)CO[C@H]21	0.119
CC(=O)OB(O)[C@@H]1CCC[C@H]2CCN(C(N)=O)CO[C@H]21	0.005
CC(=O)OB(O)[C@@H]1CCC[C@@H]2CCN(C(N)=O)CO[C@@H]21	0.000

C5H3FO2S:

isomer	relative enthalpy (eV)
O=C(O)c1cscc1F	0.000
O=C(O)c1ccc(F)s1	0.044